Bond dissociation enthalpies, computed (gas phase, 298.15 K, some bonds left out, from a machine-learned potential, ±2 kJ/mol)

**C[Si](C)(C)C(=CC(F)(F)F)C1CC1**

| bond | radicals formed | bond dissociation enthalpy (kJ/mol) |
| --- | --- | --- |
| C-Si | [CH3] + C[Si](C)C(=CC(F)(F)F)C1CC1 | 381 |
| C-Si | C[Si](C)C + FC(F)(F)C=[C]C1CC1 | 404 |
| C-C | [CH]=C(C1CC1)[Si](C)(C)C + F[C](F)F | 434 |
| C-F | C[Si](C)(C)C(=C[C](F)F)C1CC1 + [F] | 477 |
| C-C | C[Si](C)(C)[C]=CC(F)(F)F + [CH]1CC1 | 417 |
| C-H | [CH2][Si](C)(C)C(=CC(F)(F)F)C1CC1 + [H] | 423 |
| C-H | C[Si](C)(C)C(=[C]C(F)(F)F)C1CC1 + [H] | 452 |
| C-H | C[Si](C)(C)C(=CC(F)(F)F)[C]1CC1 + [H] | 386 |
| C-H | C[Si](C)(C)C(=CC(F)(F)F)C1[CH]C1 + [H] | 455 |

**C[Si](C)(C)C(=CCN)C1CC1**

| bond | radicals formed | bond dissociation enthalpy (kJ/mol) |
| --- | --- | --- |
| C-Si | [CH3] + C[Si](C)C(=CCN)C1CC1 | 380 |
| C-Si | C[Si](C)C + NCC=[C]C1CC1 | 400 |
| C-C | [CH]=C(C1CC1)[Si](C)(C)C + [CH2]N | 368 |
| C-N | [CH2]C=C(C1CC1)[Si](C)(C)C + [NH2] | 289 |
| C-C | C[Si](C)(C)[C]=CCN + [CH]1CC1 | 413 |
| C-H | [CH2][Si](C)(C)C(=CCN)C1CC1 + [H] | 421 |
| C-H | C[Si](C)(C)C(=[C]CN)C1CC1 + [H] | 437 |
| C-H | C[Si](C)(C)C(=C[CH]N)C1CC1 + [H] | 316 |
| N-H | C[Si](C)(C)C(=CC[NH])C1CC1 + [H] | 417 |
| C-H | C[Si](C)(C)C(=CCN)[C]1CC1 + [H] | 388 |
| C-H | C[Si](C)(C)C(=CCN)C1[CH]C1 + [H] | 453 |

**C[Si](C)(C)C(=C[SiH3])C1CC1**

| bond | radicals formed | bond dissociation enthalpy (kJ/mol) |
| --- | --- | --- |
| C-Si | [CH3] + C[Si](C)C(=C[SiH3])C1CC1 | 378 |
| C-Si | C[Si](C)C + [SiH3]C=[C]C1CC1 | 391 |
| C-Si | [CH]=C(C1CC1)[Si](C)(C)C + [SiH3] | 385 |
| C-C | C[Si](C)(C)[C]=C[SiH3] + [CH]1CC1 | 405 |
| C-H | [CH2][Si](C)(C)C(=C[SiH3])C1CC1 + [H] | 422 |
| C-H | C[Si](C)(C)C(=[C][SiH3])C1CC1 + [H] | 408 |
| Si-H | C[Si](C)(C)C(=C[SiH2])C1CC1 + [H] | 372 |
| C-H | C[Si](C)(C)C(=C[SiH3])[C]1CC1 + [H] | 385 |
| C-H | C[Si](C)(C)C(=C[SiH3])C1[CH]C1 + [H] | 449 |

**C[Si](C)(C)C=C(Br)C1CC1**

| bond | radicals formed | bond dissociation enthalpy (kJ/mol) |
| --- | --- | --- |
| C-Si | [CH3] + C[Si](C)C=C(Br)C1CC1 | 383 |
| C-Si | C[Si](C)C + [CH]=C(Br)C1CC1 | 427 |
| C-Br | C[Si](C)(C)C=[C]C1CC1 + [Br] | 322 |
| C-C | C[Si](C)(C)C=[C]Br + [CH]1CC1 | 445 |
| C-H | [CH2][Si](C)(C)C=C(Br)C1CC1 + [H] | 425 |
| C-H | C[Si](C)(C)[C]=C(Br)C1CC1 + [H] | 418 |
| C-H | C[Si](C)(C)C=C(Br)[C]1CC1 + [H] | 400 |
| C-H | C[Si](C)(C)C=C(Br)C1[CH]C1 + [H] | 455 |

**C[Si](C)(C)C=C(C#N)C1CC1**

| bond | radicals formed | bond dissociation enthalpy (kJ/mol) |
| --- | --- | --- |
| C-Si | [CH3] + C[Si](C)C=C(C#N)C1CC1 | 380 |
| C-Si | C[Si](C)C + [CH]=C(C#N)C1CC1 | 434 |
| C-C | C[Si](C)(C)C=[C]C1CC1 + [C]#N | 530 |
| C-C | C[Si](C)(C)C=[C]C#N + [CH]1CC1 | 430 |
| C-H | [CH2][Si](C)(C)C=C(C#N)C1CC1 + [H] | 424 |
| C-H | C[Si](C)(C)[C]=C(C#N)C1CC1 + [H] | 434 |
| C-H | C[Si](C)(C)C=C(C#N)[C]1CC1 + [H] | 398 |
| C-H | C[Si](C)(C)C=C(C#N)C1[CH]C1 + [H] | 455 |

**Cc1ccc(C(=Cc2cccs2)C2CC2)cc1**

| bond | radicals formed | bond dissociation enthalpy (kJ/mol) |
| --- | --- | --- |
| C-C | [CH3] + [c]1ccc(C(=Cc2cccs2)C2CC2)cc1 | 432 |
| C-C | Cc1cc[c]cc1 + [C](=Cc1cccs1)C1CC1 | 465 |
| C-C | [CH]=C(c1ccc(C)cc1)C1CC1 + [c]1cccs1 | 510 |
| C-C | Cc1ccc([C]=Cc2cccs2)cc1 + [CH]1CC1 | 425 |
| C-H | [CH2]c1ccc(C(=Cc2cccs2)C2CC2)cc1 + [H] | 370 |
| C-H | Cc1[c]cc(C(=Cc2cccs2)C2CC2)cc1 + [H] | 470 |
| C-H | Cc1c[c]c(C(=Cc2cccs2)C2CC2)cc1 + [H] | 468 |
| C-H | Cc1ccc(C(=[C]c2cccs2)C2CC2)cc1 + [H] | 416 |
| C-H | Cc1ccc(C(=Cc2[c]ccs2)C2CC2)cc1 + [H] | 478 |
| C-H | Cc1ccc(C(=Cc2c[c]cs2)C2CC2)cc1 + [H] | 483 |
| C-H | Cc1ccc(C(=Cc2cc[c]s2)C2CC2)cc1 + [H] | 490 |
| C-H | Cc1ccc(C(=Cc2cccs2)[C]2CC2)cc1 + [H] | 378 |
| C-H | Cc1ccc(C(=Cc2cccs2)C2[CH]C2)cc1 + [H] | 454 |

**Cc1ccc(C=C(CCO)C2CC2)cc1**

| bond | radicals formed | bond dissociation enthalpy (kJ/mol) |
| --- | --- | --- |
| C-C | [CH3] + OCCC(=Cc1cc[c]cc1)C1CC1 | 433 |
| C-C | Cc1cc[c]cc1 + [CH]=C(CCO)C1CC1 | 486 |
| C-C | Cc1ccc(C=[C]C2CC2)cc1 + [CH2]CO | 404 |
| C-C | [CH2]C(=Cc1ccc(C)cc1)C1CC1 + [CH2]O | 294 |
| C-O | [CH2]CC(=Cc1ccc(C)cc1)C1CC1 + [OH] | 400 |
| C-C | Cc1ccc(C=[C]CCO)cc1 + [CH]1CC1 | 444 |
| C-H | [CH2]c1ccc(C=C(CCO)C2CC2)cc1 + [H] | 370 |
| C-H | Cc1c[c]c(C=C(CCO)C2CC2)cc1 + [H] | 466 |
| C-H | Cc1ccc([C]=C(CCO)C2CC2)cc1 + [H] | 427 |
| C-H | Cc1ccc(C=C([CH]CO)C2CC2)cc1 + [H] | 358 |
| C-H | Cc1ccc(C=C(C[CH]O)C2CC2)cc1 + [H] | 395 |
| O-H | Cc1ccc(C=C(CC[O])C2CC2)cc1 + [H] | 445 |
| C-H | Cc1ccc(C=C(CCO)[C]2CC2)cc1 + [H] | 386 |
| C-H | Cc1ccc(C=C(CCO)C2[CH]C2)cc1 + [H] | 455 |

**FC(=Cc1ccco1)C1CC1**

| bond | radicals formed | bond dissociation enthalpy (kJ/mol) |
| --- | --- | --- |
| C-F | [F] + [C](=Cc1ccco1)C1CC1 | 518 |
| C-C | [CH]=C(F)C1CC1 + [c]1ccco1 | 542 |
| C-C | F[C]=Cc1ccco1 + [CH]1CC1 | 488 |
| C-H | FC(=[C]c1ccco1)C1CC1 + [H] | 440 |
| C-H | FC(=Cc1[c]cco1)C1CC1 + [H] | 501 |
| C-H | FC(=Cc1c[c]co1)C1CC1 + [H] | 501 |
| C-H | FC(=Cc1cc[c]o1)C1CC1 + [H] | 502 |
| C-H | FC(=Cc1ccco1)[C]1CC1 + [H] | 382 |
| C-H | FC(=Cc1ccco1)C1[CH]C1 + [H] | 460 |